# Enthalpies of isomers of C9H15NO2, calculated (gas phase, 298.15 K, ±0.2 kcal/mol)

isomer: enthalpy above the lowest of these (kcal/mol)
- C=CCCC(=O)O/N=C/C(C)C: 0.0
- C=CCCC(=O)O/N=C\C(C)C: 1.4